**Conformers (calculated, gas phase, atoms numbered as in the SMILES, hydrogens last, ±0.4 kJ/mol)**

CC[C@@H]1C(=O)OC[C@H]1COC

conformer,shape,ΔE (kJ/mol)
1,C1-C2-C3-C4 64°; C7-C8-C9-O10 -60°; C8-C9-O10-C11 -179°,0.0
2,C1-C2-C3-C4 64°; C7-C8-C9-O10 61°; C8-C9-O10-C11 178°,0.0
3,C1-C2-C3-C4 -75°; C7-C8-C9-O10 -62°; C8-C9-O10-C11 -179°,1.0
4,C1-C2-C3-C4 -178°; C7-C8-C9-O10 -59°; C8-C9-O10-C11 -180°,1.1
5,C1-C2-C3-C4 -176°; C7-C8-C9-O10 64°; C8-C9-O10-C11 179°,1.8

CC[C@@H]1C(=O)OC[C@H]1N(C)C

conformer,shape,ΔE (kJ/mol)
1,C1-C2-C3-C4 -171°; C7-C8-N9-C10 -172°,0.0
2,C1-C2-C3-C4 -80°; C7-C8-N9-C10 -63°,0.6
3,C1-C2-C3-C4 60°; C7-C8-N9-C10 63°,0.9
4,C1-C2-C3-C4 -171°; C7-C8-N9-C10 -73°,1.6
5,C1-C2-C3-C4 61°; C7-C8-N9-C10 53°,2.0